Calculated isomers (isolated molecules, 298.15 K, from a machine-learned potential, ±0.013 eV)

C11H15N3O4S:

| isomer | relative enthalpy (eV) |
| --- | --- |
| CCOc1nonc1C(=O)N[C@@H]1COC[C@H]2SC[C@H]12 | 0.256 |
| CCOc1nonc1C(=O)N[C@@H]1COC[C@H]2SC[C@@H]12 | 0.016 |
| CCOc1nonc1C(=O)N[C@@H]1COC[C@@H]2SC[C@@H]21 | 0.000 |
| CCOc1nonc1C(=O)N[C@@H]1COC[C@@H]2SC[C@H]21 | 0.303 |

C11H19N3O2S2:

| isomer | relative enthalpy (eV) |
| --- | --- |
| CC[C@@H]1CSC[C@H]1C[C@H](c1cn[nH]c1)S(N)(=O)=O | 0.000 |
| CC[C@@H]1CSC[C@@H]1C[C@H](c1cn[nH]c1)S(N)(=O)=O | 0.006 |
| CC[C@@H]1CSC[C@@H]1C[C@@H](c1cn[nH]c1)S(N)(=O)=O | 0.029 |
| CC[C@@H]1CSC[C@H]1C[C@@H](c1cn[nH]c1)S(N)(=O)=O | 0.018 |

C3H4N4O3S2:

| isomer | relative enthalpy (eV) |
| --- | --- |
| CC(=O)NS(=O)(=O)c1nnsn1 | 0.111 |
| NC(=O)CS(=O)(=O)c1nnsn1 | 0.000 |